Bond dissociation enthalpies of CC(=O)C=CCCN (calculated, isolated molecules, 298.15 K, from a machine-learned potential, ±0.5 kcal/mol)

bond	radicals formed	bond dissociation enthalpy (kcal/mol)
C-C	[CH3] + NCCC=C[C]=O	83.9
C-C	C[C]=O + [CH]=CCCN	96.4
C-C	[CH]=CC(C)=O + [CH2]CN	101.8
C-C	[CH2]C=CC(C)=O + [CH2]N	65.5
C-N	[CH2]CC=CC(C)=O + [NH2]	86.4
C-H	[CH2]C(=O)C=CCCN + [H]	96.7
C-H	CC(=O)[C]=CCCN + [H]	108.9
C-H	CC(=O)C=[C]CCN + [H]	107.3
C-H	CC(=O)C=C[CH]CN + [H]	83.7
C-H	CC(=O)C=CC[CH]N + [H]	91.5
N-H	CC(=O)C=CCC[NH] + [H]	99.6